Proton affinity by substituent (calculated, isolated molecules, 298.15 K, from a machine-learned potential, ±2 kJ/mol)

{"substituent": "isopropyl", "molecule": "CON1CCN(C(C)C)CC1", "product": "CON1CC[NH+](C(C)C)CC1", "proton_affinity_kj_per_mol": 973.7}
{"substituent": "methylthio", "molecule": "CON1CCN(SC)CC1", "product": "CON1CC[NH+](SC)CC1", "proton_affinity_kj_per_mol": 919.8}
{"substituent": "amino", "molecule": "CON1CCN(N)CC1", "product": "CON1CC[NH+](N)CC1", "proton_affinity_kj_per_mol": 932.1}
{"substituent": "ethyl", "molecule": "CCN1CCN(OC)CC1", "product": "CC[NH+]1CCN(OC)CC1", "proton_affinity_kj_per_mol": 964.1}
{"substituent": "hydroxy", "molecule": "CON1CCN(O)CC1", "product": "CON1CC[NH+](O)CC1", "proton_affinity_kj_per_mol": 908.7}
{"substituent": "methyl", "molecule": "CON1CCN(C)CC1", "product": "CON1CC[NH+](C)CC1", "proton_affinity_kj_per_mol": 959.0}
{"substituent": "aminomethyl", "molecule": "CON1CCN(CN)CC1", "product": "CON1CC[NH+](CN)CC1", "proton_affinity_kj_per_mol": 974.7}
{"substituent": "acetoxy", "molecule": "CON1CCN(OC(C)=O)CC1", "product": "CON1CC[NH+](OC(C)=O)CC1", "proton_affinity_kj_per_mol": 933.2}
{"substituent": "trifluoromethyl", "molecule": "CON1CCN(C(F)(F)F)CC1", "product": "CON1CC[NH+](C(F)(F)F)CC1", "proton_affinity_kj_per_mol": 864.0}
{"substituent": "mercapto", "molecule": "CON1CCN(S)CC1", "product": "CON1CC[NH+](S)CC1", "proton_affinity_kj_per_mol": 895.8}
{"substituent": "benzyl", "molecule": "CON1CCN(Cc2ccccc2)CC1", "product": "CON1CC[NH+](Cc2ccccc2)CC1", "proton_affinity_kj_per_mol": 974.7}
{"substituent": "ethynyl", "molecule": "C#CN1CCN(OC)CC1", "product": "C#C[NH+]1CCN(OC)CC1", "proton_affinity_kj_per_mol": 881.3}
{"substituent": "nitro", "molecule": "CON1CCN([N+](=O)[O-])CC1", "product": "CON1CC[NH+]([N+](=O)[O-])CC1", "proton_affinity_kj_per_mol": 829.5}
{"substituent": "chloro", "molecule": "CON1CCN(Cl)CC1", "product": "CON1CC[NH+](Cl)CC1", "proton_affinity_kj_per_mol": 890.6}
{"substituent": "bromo", "molecule": "CON1CCN(Br)CC1", "product": "CON1CC[NH+](Br)CC1", "proton_affinity_kj_per_mol": 900.5}
{"substituent": "acetamido", "molecule": "CON1CCN(NC(C)=O)CC1", "product": "CON1CC[NH+](NC(C)=O)CC1", "proton_affinity_kj_per_mol": 934.1}
{"substituent": "tert-butyl", "molecule": "CON1CCN(C(C)(C)C)CC1", "product": "CON1CC[NH+](C(C)(C)C)CC1", "proton_affinity_kj_per_mol": 985.2}
{"substituent": "dimethylamino", "molecule": "CON1CCN(N(C)C)CC1", "product": "CON1CC[NH+](N(C)C)CC1", "proton_affinity_kj_per_mol": 956.4}
{"substituent": "cyclopropyl", "molecule": "CON1CCN(C2CC2)CC1", "product": "CON1CC[NH+](C2CC2)CC1", "proton_affinity_kj_per_mol": 958.2}
{"substituent": "vinyl", "molecule": "C=CN1CCN(OC)CC1", "product": "C=C[NH+]1CCN(OC)CC1", "proton_affinity_kj_per_mol": 929.2}
{"substituent": "hydroxymethyl", "molecule": "CON1CCN(CO)CC1", "product": "CON1CC[NH+](CO)CC1", "proton_affinity_kj_per_mol": 941.4}
{"substituent": "fluoro", "molecule": "CON1CCN(F)CC1", "product": "CON1CC[NH+](F)CC1", "proton_affinity_kj_per_mol": 877.0}
{"substituent": "phenyl", "molecule": "CON1CCN(c2ccccc2)CC1", "product": "CON1CC[NH+](c2ccccc2)CC1", "proton_affinity_kj_per_mol": 954.4}
{"substituent": "H", "molecule": "CON1CCNCC1", "product": "CON1CC[NH2+]CC1", "proton_affinity_kj_per_mol": 941.2}